# Computed electron affinities of radicals (gas phase, 298.15 K, from a machine-learned potential, ±0.5 kcal/mol)

radical: anion; electron affinity (kcal/mol)
O=C([CH]C(F)(F)F)OP(=O)(O)O: O=C([CH-]C(F)(F)F)OP(=O)(O)O; 89.2
NCC(=O)OP([O])(=O)O: NCC(=O)OP(=O)([O-])O; 108.0
[O]P(=O)(O)OC(=O)CC(F)(F)F: O=C(CC(F)(F)F)OP(=O)([O-])O; 118.1